Conformers (calculated, isolated molecules, atoms numbered as in the SMILES, hydrogens last, ±0.004 eV):

**O/N=C/[C@H]1CCC[C@H]2CCN[C@@H]21**

conformer: shape | ΔE (eV)
1: H13-O1-N2-C3 179°; N2-C3-C4-C5 -119°; C3 on C4 equatorial; C9 on C8 equatorial; N11 on C12 equatorial | 0.000
2: H13-O1-N2-C3 -179°; N2-C3-C4-C5 -5°; C3 on C4 equatorial; C9 on C8 equatorial; N11 on C12 equatorial | 0.038
3: H13-O1-N2-C3 -180°; N2-C3-C4-C5 119°; C3 on C4 equatorial; C9 on C8 equatorial; N11 on C12 equatorial | 0.038

**O/N=C/[C@H]1CCC[C@@H]2CCN[C@@H]21**

1: H13-O1-N2-C3 178°; N2-C3-C4-C5 131°; C3 on C4 equatorial; C9 on C8 axial; N11 on C12 equatorial | 0.000
2: H13-O1-N2-C3 -180°; N2-C3-C4-C5 -124°; C3 on C4 equatorial; C9 on C8 axial; N11 on C12 equatorial | 0.038
3: H13-O1-N2-C3 -178°; N2-C3-C4-C5 106°; C3 on C4 equatorial; C9 on C8 axial; N11 on C12 equatorial | 0.051
4: H13-O1-N2-C3 -180°; N2-C3-C4-C5 -6°; C3 on C4 equatorial; C9 on C8 axial; N11 on C12 equatorial | 0.079

**C[S@](=O)[C@H]1C[C@@H]1F**

conformer: shape; ΔE (eV)
1: C1-S2-C4-C5 79°; 0.000
2: C1-S2-C4-C5 -164°; 0.087

**C[S@](=O)[C@@H]1C[C@@H]1F**

1: C1-S2-C4-C5 -88°; 0.000
2: C1-S2-C4-C5 131°; 0.002
3: C1-S2-C4-C5 48°; 0.113

**C/N=C(\C)Oc1ccccc1**

conformer: shape | ΔE (eV)
1: N2-C3-O5-C6 2°; C3-O5-C6-C7 -114° | 0.000
2: N2-C3-O5-C6 -136°; C3-O5-C6-C7 39° | 0.152

**COC(=O)CC(=O)[C@]1(C(F)(F)F)CCN1**

1: C1-O2-C3-O4 2°; O2-C3-C5-C6 156°; C3-C5-C6-O7 114°; C5-C6-C8-C9 -120°; C6-C8-C9-F10 59° | 0.000
2: C1-O2-C3-O4 0°; O2-C3-C5-C6 -160°; C3-C5-C6-O7 -118°; C5-C6-C8-C9 35°; C6-C8-C9-F10 -65° | 0.018
3: C1-O2-C3-O4 3°; O2-C3-C5-C6 94°; C3-C5-C6-O7 -18°; C5-C6-C8-C9 53°; C6-C8-C9-F10 55° | 0.019
4: C1-O2-C3-O4 0°; O2-C3-C5-C6 166°; C3-C5-C6-O7 112°; C5-C6-C8-C9 -34°; C6-C8-C9-F10 -53°; hydrogen bond N15-H···O4 2.15 Å | 0.025
5: C1-O2-C3-O4 -3°; O2-C3-C5-C6 -73°; C3-C5-C6-O7 -20°; C5-C6-C8-C9 54°; C6-C8-C9-F10 177° | 0.030